Vibrations of COC(=O)[C@H]1[C@H]2CCC[C@H]2O[C@@]1(C)SCc1nc[nH]n1, C13H19N3O3S (computed, isolated molecules, harmonic):

Frequencies (harmonic, cm-1): 22, 31, 36, 39, 68, 98, 105, 122, 141, 155, 167, 180, 221, 248, 257, 282, 299, 316, 343, 359, 367, 383, 439, 457, 523, 539, 568, 606, 666, 678, 691, 702, 718, 771, 785, 800, 809, 866, 872, 882, 903, 915, 932, 934, 955, 970, 995, 1002, 1019, 1028, 1046, 1083, 1099, 1101, 1122, 1139, 1149, 1161, 1185, 1188, 1191, 1206, 1213, 1221, 1240, 1244, 1264, 1288, 1296, 1310, 1319, 1330, 1346, 1352, 1369, 1375, 1378, 1391, 1411, 1468, 1478, 1484, 1491, 1491, 1496, 1496, 1498, 1503, 1507, 1511, 1561, 1795, 3029, 3032, 3046, 3061, 3065, 3065, 3070, 3078, 3086, 3102, 3120, 3121, 3140, 3140, 3148, 3164, 3179, 3268, 3679
Zero-point energy: 847 kJ/mol
Entropy at 298.15 K (vibrations below 60 cm^-1 counted as 60): 595.0 J/(mol K)
Rotational constants (GHz): 0.457, 0.232, 0.196